Calculated conformers of NC(=O)/C=C/C=C/C=C\Cl (gas phase, atoms numbered as in the SMILES, hydrogens last, ±0.004 eV):

conformer	shape	ΔE (eV)
1	H11-N1-C2-O3 6°; N1-C2-C4-C5 -180°; C4-C5-C6-C7 -180°; C6-C7-C8-C9 180°	0.000
2	H11-N1-C2-O3 -10°; N1-C2-C4-C5 20°; C4-C5-C6-C7 -179°; C6-C7-C8-C9 -180°	0.057
3	H11-N1-C2-O3 173°; N1-C2-C4-C5 180°; C4-C5-C6-C7 -24°; C6-C7-C8-C9 -180°	0.128
4	H11-N1-C2-O3 6°; N1-C2-C4-C5 -179°; C4-C5-C6-C7 180°; C6-C7-C8-C9 -5°	0.148